**Calculated effects of one substituent (gas phase, 298.15 K, ±0.5 kcal/mol)**

**Bond dissociation enthalpy**

| substituent | molecule | product | bond dissociation enthalpy (kcal/mol) |
| --- | --- | --- | --- |
| tert-butyl | CC(C)(C)c1ncccc1F | CC(C)(C)c1ncc[c]c1F + [H] | 114.5 |
| acetyl | CC(=O)c1ncccc1F | CC(=O)c1ncc[c]c1F + [H] | 114.9 |
| isopropenyl | C=C(C)c1ncccc1F | C=C(C)c1ncc[c]c1F + [H] | 114.7 |
| fluoromethyl | FCc1ncccc1F | FCc1ncc[c]c1F + [H] | 114.9 |
| phosphonooxy | O=P(O)(O)Oc1ncccc1F | O=P(O)(O)Oc1ncc[c]c1F + [H] | 115.7 |
| dimethylphosphino | CP(C)c1ncccc1F | CP(C)c1ncc[c]c1F + [H] | 114.2 |
| carboxy | O=C(O)c1ncccc1F | O=C(O)c1ncc[c]c1F + [H] | 115.4 |
| H | Fc1cccnc1 (3-fluoropyridine) | Fc1[c]ccnc1 + [H] | 114.6 |
| ethynyl | C#Cc1ncccc1F | C#Cc1ncc[c]c1F + [H] | 115.0 |
| formyl | O=Cc1ncccc1F | O=Cc1ncc[c]c1F + [H] | 115.0 |
| 4-methylphenyl | Cc1ccc(-c2ncccc2F)cc1 | Cc1ccc(-c2ncc[c]c2F)cc1 + [H] | 114.6 |
| amino | Nc1ncccc1F | Nc1ncc[c]c1F + [H] | 114.7 |
| phosphono | O=P(O)(O)c1ncccc1F | O=P(O)(O)c1ncc[c]c1F + [H] | 115.2 |
| methylsulfinyl | CS(=O)c1ncccc1F | CS(=O)c1ncc[c]c1F + [H] | 114.9 |
| methyl | Cc1ncccc1F | Cc1ncc[c]c1F + [H] | 114.6 |
| trifluoromethyl | Fc1cccnc1C(F)(F)F | Fc1[c]ccnc1C(F)(F)F + [H] | 115.4 |

| substituent | molecule | product | bond dissociation enthalpy (kcal/mol) |
| --- | --- | --- | --- |
| isopropyl | CC(C)c1ccc(N)s1 | CC(C)c1c[c]c(N)s1 + [H] | 115.8 |
| methylthio | CSc1ccc(N)s1 | CSc1c[c]c(N)s1 + [H] | 115.8 |
| acetyl | CC(=O)c1ccc(N)s1 | CC(=O)c1c[c]c(N)s1 + [H] | 116.2 |
| benzyl | Nc1ccc(Cc2ccccc2)s1 | Nc1[c]cc(Cc2ccccc2)s1 + [H] | 115.9 |
| dimethylamino | CN(C)c1ccc(N)s1 | CN(C)c1c[c]c(N)s1 + [H] | 114.9 |
| amino | Nc1ccc(N)s1 | Nc1[c]cc(N)s1 + [H] | 115.4 |
| aminomethyl | NCc1ccc(N)s1 | NCc1c[c]c(N)s1 + [H] | 115.8 |
| phenyl | Nc1ccc(-c2ccccc2)s1 | Nc1[c]cc(-c2ccccc2)s1 + [H] | 116.0 |
| formyl | Nc1ccc(C=O)s1 | Nc1[c]cc(C=O)s1 + [H] | 116.5 |
| hydroxy | Nc1ccc(O)s1 | Nc1[c]cc(O)s1 + [H] | 115.5 |
| methoxycarbonyl | COC(=O)c1ccc(N)s1 | COC(=O)c1c[c]c(N)s1 + [H] | 116.4 |
| cyclopropyl | Nc1ccc(C2CC2)s1 | Nc1[c]cc(C2CC2)s1 + [H] | 115.7 |
| carboxy | Nc1ccc(C(=O)O)s1 | Nc1[c]cc(C(=O)O)s1 + [H] | 116.5 |
| trifluoromethyl | Nc1ccc(C(F)(F)F)s1 | Nc1[c]cc(C(F)(F)F)s1 + [H] | 116.8 |
| ethynyl | C#Cc1ccc(N)s1 | C#Cc1c[c]c(N)s1 + [H] | 116.4 |
| fluoro | Nc1ccc(F)s1 | Nc1[c]cc(F)s1 + [H] | 115.8 |
| tert-butyl | CC(C)(C)c1ccc(N)s1 | CC(C)(C)c1c[c]c(N)s1 + [H] | 115.7 |
| methoxy | COc1ccc(N)s1 | COc1c[c]c(N)s1 + [H] | 115.3 |
| hydroxymethyl | Nc1ccc(CO)s1 | Nc1[c]cc(CO)s1 + [H] | 116.1 |
| mercapto | Nc1ccc(S)s1 | Nc1[c]cc(S)s1 + [H] | 115.9 |
| H | Nc1cccs1 (2-aminothiophene) | Nc1[c]ccs1 + [H] | 116.0 |
| acetoxy | CC(=O)Oc1ccc(N)s1 | CC(=O)Oc1c[c]c(N)s1 + [H] | 115.6 |
| ethyl | CCc1ccc(N)s1 | CCc1c[c]c(N)s1 + [H] | 115.8 |
| methylsulfonyl | CS(=O)(=O)c1ccc(N)s1 | CS(=O)(=O)c1c[c]c(N)s1 + [H] | 116.6 |
| acetamido | CC(=O)Nc1ccc(N)s1 | CC(=O)Nc1c[c]c(N)s1 + [H] | 115.9 |
| bromo | Nc1ccc(Br)s1 | Nc1[c]cc(Br)s1 + [H] | 115.8 |
| chloro | Nc1ccc(Cl)s1 | Nc1[c]cc(Cl)s1 + [H] | 115.9 |
| vinyl | C=Cc1ccc(N)s1 | C=Cc1c[c]c(N)s1 + [H] | 116.2 |
| carbamoyl | NC(=O)c1ccc(N)s1 | NC(=O)c1c[c]c(N)s1 + [H] | 116.2 |
| nitro | Nc1ccc([N+](=O)[O-])s1 | Nc1[c]cc([N+](=O)[O-])s1 + [H] | 116.8 |
| cyano | N#Cc1ccc(N)s1 | N#Cc1c[c]c(N)s1 + [H] | 116.9 |
| methyl | Cc1ccc(N)s1 | Cc1c[c]c(N)s1 + [H] | 115.8 |

**Proton affinity**

| substituent | molecule | product | proton affinity (kcal/mol) |
| --- | --- | --- | --- |
| acetyl | COC(C)(OC)C(C)=O | COC(C)([OH+]C)C(C)=O | 203.0 |
| benzyl | COC(C)(Cc1ccccc1)OC | COC(C)(Cc1ccccc1)[OH+]C | 207.3 |
| cyano | COC(C)(C#N)OC | COC(C)(C#N)[OH+]C | 185.6 |
| cyanomethyl | COC(C)(CC#N)OC | COC(C)(CC#N)[OH+]C | 194.5 |
| methylthio | COC(C)(OC)SC | COC(C)([OH+]C)SC | 197.9 |
| chloromethyl | COC(C)(CCl)OC | COC(C)(CCl)[OH+]C | 199.6 |
| 2-oxopropyl | COC(C)(CC(C)=O)OC | COC(C)(CC(C)=O)[OH+]C | 214.0 |
| nitro | COC(C)(OC)[N+](=O)[O-] | COC(C)([OH+]C)[N+](=O)[O-] | 187.3 |
| methylsulfonyl | COC(C)(OC)S(C)(=O)=O | COC(C)([OH+]C)S(C)(=O)=O | 196.5 |
| formyl | COC(C)(C=O)OC | COC(C)(C=O)[OH+]C | 197.4 |
| 2-hydroxyethyl | COC(C)(CCO)OC | COC(C)(CCO)[OH+]C | 213.9 |
| carboxymethyl | COC(C)(CC(=O)O)OC | COC(C)(CC(=O)O)[OH+]C | 210.2 |
| propargyl | C#CCC(C)(OC)OC | C#CCC(C)(OC)[OH+]C | 203.6 |
| carbamoyl | COC(C)(OC)C(N)=O | COC(C)([OH+]C)C(N)=O | 205.0 |
| trifluoromethyl | COC(C)(OC)C(F)(F)F | COC(C)([OH+]C)C(F)(F)F | 189.5 |
| methoxymethyl | COCC(C)(OC)OC | COCC(C)(OC)[OH+]C | 208.6 |
| hydroxymethyl | COC(C)(CO)OC | COC(C)(CO)[OH+]C | 204.1 |
| trifluoromethoxy | COC(C)(OC)OC(F)(F)F | COC(C)(OC(F)(F)F)[OH+]C | 189.4 |
| fluoromethyl | COC(C)(CF)OC | COC(C)(CF)[OH+]C | 199.2 |
| methoxycarbonyl | COC(=O)C(C)(OC)OC | COC(=O)C(C)(OC)[OH+]C | 203.6 |
| difluoromethyl | COC(C)(OC)C(F)F | COC(C)([OH+]C)C(F)F | 194.0 |
| oxiranyl | COC(C)(OC)C1CO1 | COC(C)([OH+]C)C1CO1 | 203.7 |
| carboxy | COC(C)(OC)C(=O)O | COC(C)([OH+]C)C(=O)O | 196.1 |
| fluoro | COC(C)(F)OC | COC(C)(F)[OH+]C | 189.5 |